## Electron affinities of radicals, computed (isolated molecules, 298.15 K, machine-learned potential, ±1.9 kJ/mol)

radical	anion	electron affinity (kJ/mol)
C[Si](C)(C)C1C[N]C1	C[Si](C)(C)C1C[N-]C1	71.4